# Computed weakest bonds of unstable molecules (gas phase, 298.15 K, ±0.5 kcal/mol)

molecule,weakest bond,bond dissociation enthalpy (kcal/mol)
NCC1CCN([N+](=O)[O-])C1,N-N,47.3
O=C(O)CC=CCOO,O-O,46.5
CC1CCN([N+](=O)[O-])C1,N-N,47.3
NC(=O)C1CCN([N+](=O)[O-])C1,N-N,45.9